Enthalpies of isomers of C9H15N3O3S2 (computed, gas phase, 298.15 K, machine-learned potential, ±0.3 kcal/mol)

{"isomer": "CCO[C@H]1CCC[C@H]1S(=O)(=O)Nc1ncsn1", "enthalpy_above_the_lowest_of_these_kcal_per_mol": 3.3}
{"isomer": "CCO[C@H]1CCC[C@@H]1S(=O)(=O)Nc1ncsn1", "enthalpy_above_the_lowest_of_these_kcal_per_mol": 0.0}